**Reaction energies, computed (gas phase, 298.15 K, machine-learned potential, ±0.9 kcal/mol)**

reaction: type, reaction enthalpy (kcal/mol), ΔG (kcal/mol)
- CC(=O)Oc1ccc2c(C(N)=O)c[nH]c2c1 + nitric acid (O[N+](=O)[O-]) = CC(=O)Oc1cc([N+](=O)[O-])c2c(C(N)=O)c[nH]c2c1 + water (O): nitration of the aromatic ring with nitric acid, -24.6, -23.1
- CC(=O)Oc1ccc2c(C(N)=O)c[nH]c2c1 + chlorine (ClCl) = CC(=O)Oc1cc(Cl)c2c(C(N)=O)c[nH]c2c1 + hydrogen chloride (Cl): chlorination of the aromatic ring, -26.4, -25.8
- CC(=O)Oc1ccc2c(C)c[nH]c2c1 + nitric acid (O[N+](=O)[O-]) = CC(=O)Oc1ccc2c(C)c([N+](=O)[O-])[nH]c2c1 + water (O): nitration of the aromatic ring with nitric acid, -30.7, -29.2
- CC(=O)Oc1ccc2c(C)c[nH]c2c1 + chlorine (ClCl) = Cc1c[nH]c2cc(OC(=O)CCl)ccc12 + hydrogen chloride (Cl): chlorination of a saturated carbon, -23.1, -22.1
- CC(=O)Oc1ccc2c(C3CC3)c[nH]c2c1 + methane (C) = ethane (CC) + O=COc1ccc2c(C3CC3)c[nH]c2c1: exchange of groups with methane, 10.0, 9.7
- CC(=O)Oc1ccc2c(C3CC3)c[nH]c2c1 + chlorine (ClCl) = O=C(CCl)Oc1ccc2c(C3CC3)c[nH]c2c1 + hydrogen chloride (Cl): chlorination of a saturated carbon, -23.0, -22.0
- CC(=O)Oc1ccc2c(CN)c[nH]c2c1 + chlorine (ClCl) = CC(=O)Oc1ccc2c(C(N)Cl)c[nH]c2c1 + hydrogen chloride (Cl): chlorination of a saturated carbon, -35.1, -34.2
- CC(=O)Oc1ccc2c(CN)c[nH]c2c1 + chlorine (ClCl) = CC(=O)Oc1cc2[nH]cc(CN)c2cc1Cl + hydrogen chloride (Cl): chlorination of the aromatic ring, -28.5, -27.7
- CC(=O)Oc1ccc2c(CO)c[nH]c2c1 + chlorine (ClCl) = CC(=O)Oc1ccc2c(CO)c[nH]c2c1Cl + hydrogen chloride (Cl): chlorination of the aromatic ring, -29.3, -28.7
- CC(=O)Oc1ccc2c(CO)c[nH]c2c1 + methane (C) = ethane (CC) + O=COc1ccc2c(CO)c[nH]c2c1: exchange of groups with methane, 10.1, 9.8
- CC(=O)Oc1ccc2c(F)c[nH]c2c1 + chlorine (ClCl) = CC(=O)Oc1ccc2c(F)c(Cl)[nH]c2c1 + hydrogen chloride (Cl): chlorination of the aromatic ring, -26.0, -25.7
- CC(=O)Oc1ccc2c(F)c[nH]c2c1 + nitric acid (O[N+](=O)[O-]) = CC(=O)Oc1ccc2c(F)c[nH]c2c1[N+](=O)[O-] + water (O): nitration of the aromatic ring with nitric acid, -29.4, -26.9
- CC(=O)Oc1ccc2c(N(C)C)c[nH]c2c1 + nitric acid (O[N+](=O)[O-]) = CC(=O)Oc1cc([N+](=O)[O-])c2c(N(C)C)c[nH]c2c1 + water (O): nitration of the aromatic ring with nitric acid, -25.1, -23.4
- CC(=O)Oc1ccc2c(N(C)C)c[nH]c2c1 + methane (C) = ethane (CC) + CN(C)c1c[nH]c2cc(OC=O)ccc12: exchange of groups with methane, 10.0, 9.7
- CC(=O)Oc1ccc2c(N)c[nH]c2c1 + chlorine (ClCl) = Nc1c[nH]c2cc(OC(=O)CCl)ccc12 + hydrogen chloride (Cl): chlorination of a saturated carbon, -23.0, -22.0
- CC(=O)Oc1ccc2c(N)c[nH]c2c1 + chlorine (ClCl) = CC(=O)Oc1ccc2c(N)c(Cl)[nH]c2c1 + hydrogen chloride (Cl): chlorination of the aromatic ring, -28.6, -28.8
- CC(=O)Oc1ccc2c(O)c[nH]c2c1 + methane (C) = ethane (CC) + O=COc1ccc2c(O)c[nH]c2c1: exchange of groups with methane, 10.0, 10.5
- CC(=O)Oc1ccc2c(O)c[nH]c2c1 + water (O) = acetic acid (CC(=O)O) + Oc1ccc2c(O)c[nH]c2c1: hydrolysis of the C(=O)-O bond, -1.7, -2.4
- CC(=O)Oc1ccc2c(OC(C)=O)c[nH]c2c1 + methane (C) = ethane (CC) + CC(=O)Oc1c[nH]c2cc(OC=O)ccc12: exchange of groups with methane, 10.0, 9.8
- CC(=O)Oc1ccc2c(OC(C)=O)c[nH]c2c1 + chlorine (ClCl) = CC(=O)Oc1cc2[nH]cc(OC(C)=O)c2cc1Cl + hydrogen chloride (Cl): chlorination of the aromatic ring, -28.2, -27.5
- CC(=O)Oc1ccc2c(S)c[nH]c2c1 + methane (C) = ethane (CC) + O=COc1ccc2c(S)c[nH]c2c1: exchange of groups with methane, 10.1, 9.9
- CC(=O)Oc1ccc2c(S)c[nH]c2c1 + chlorine (ClCl) = O=C(CCl)Oc1ccc2c(S)c[nH]c2c1 + hydrogen chloride (Cl): chlorination of a saturated carbon, -22.9, -21.9
- CC(=O)Oc1ccc2c([N+](=O)[O-])c[nH]c2c1 + 3 hydrogen ([H][H]) = CC(=O)Oc1ccc2c(N)c[nH]c2c1 + 2 water (O): reduction of the nitro group with hydrogen, -104.3, -101.9
- CC(=O)Oc1ccc2c([N+](=O)[O-])c[nH]c2c1 + chlorine (ClCl) = CC(=O)Oc1ccc2c([N+](=O)[O-])c(Cl)[nH]c2c1 + hydrogen chloride (Cl): chlorination of the aromatic ring, -24.0, -23.5